# Calculated geometry and vibrations (isolated molecules, Å, at the energy minimum)

## NC(=O)/C=C/C(=O)OCc1cccs1, C9H9NO3S

23
C9H9NO3S
N 4.674 1.079 -1.593
C 4.001 0.631 -0.501
O 4.543 0.036 0.409
C 2.540 0.930 -0.518
C 1.760 0.527 0.484
C 0.310 0.823 0.463
O -0.265 1.419 -0.415
O -0.286 0.343 1.566
C -1.716 0.537 1.627
C -2.448 -0.515 0.869
C -2.879 -0.466 -0.430
C -3.513 -1.666 -0.843
C -3.547 -2.605 0.149
S -2.814 -2.035 1.583
H 4.217 1.585 -2.326
H 5.664 0.926 -1.640
H 2.107 1.474 -1.348
H 2.171 -0.020 1.320
H -1.945 0.502 2.688
H -1.956 1.519 1.227
H -2.724 0.399 -1.057
H -3.925 -1.828 -1.827
H -3.968 -3.596 0.113

Vibrational wavenumbers, cm⁻¹: 24, 33, 36, 71, 105, 119, 139, 154, 199, 217, 274, 286, 357, 413, 496, 541, 554, 572, 607, 635, 668, 713, 722, 734, 765, 786, 858, 875, 891, 906, 925, 946, 1000, 1004, 1020, 1067, 1094, 1099, 1182, 1208, 1261, 1273, 1321, 1328, 1388, 1400, 1409, 1473, 1491, 1579, 1629, 1710, 1764, 1777, 3094, 3155, 3178, 3216, 3218, 3231, 3255, 3614, 3756
Zero-point energy: 106.9 kcal/mol
Entropy at 298.15 K (vibrations below 60 cm^-1 counted as 60): 500.9 J/(mol K)
Rotational constants (GHz): 1.454, 0.229, 0.227

## NC(=O)/C=C\C(=O)OCc1cccs1, C9H9NO3S

23
C9H9NO3S
N -2.035 -1.730 -2.255
C -1.252 -2.822 -2.283
O -1.326 -3.683 -3.148
C -0.225 -3.019 -1.208
C 0.154 -2.329 -0.121
C -0.348 -1.048 0.421
O -1.231 -0.344 -0.019
O 0.333 -0.748 1.535
C -0.008 0.514 2.158
C 0.691 1.655 1.507
C 0.199 2.505 0.553
C 1.154 3.467 0.131
C 2.353 3.324 0.770
S 2.326 2.030 1.885
H -1.950 -1.044 -1.520
H -2.718 -1.641 -2.985
H 0.307 -3.943 -1.392
H 0.953 -2.750 0.474
H -1.084 0.655 2.106
H 0.301 0.386 3.191
H -0.805 2.425 0.167
H 0.964 4.227 -0.611
H 3.247 3.912 0.646

Vibrational wavenumbers, cm⁻¹: 12, 28, 38, 55, 79, 153, 170, 247, 268, 291, 319, 367, 426, 434, 508, 550, 570, 584, 614, 662, 706, 716, 720, 744, 765, 807, 841, 859, 870, 876, 924, 948, 995, 1012, 1033, 1067, 1100, 1151, 1202, 1227, 1259, 1266, 1319, 1392, 1400, 1406, 1450, 1473, 1492, 1580, 1634, 1682, 1739, 1761, 3096, 3158, 3182, 3200, 3218, 3231, 3256, 3499, 3699
Zero-point energy: 107.7 kcal/mol
Entropy at 298.15 K (vibrations below 60 cm^-1 counted as 60): 486.9 J/(mol K)
Rotational constants (GHz): 1.436, 0.266, 0.251

## Clc1ccc(-c2ccno2)cc1, C9H6ClNO

18
C9H6ClNO
Cl 2.463 -1.973 -3.321
C 1.564 -1.205 -2.060
C 0.252 -1.597 -1.822
C -0.465 -0.979 -0.809
C 0.119 0.025 -0.034
C -0.643 0.668 1.031
C -1.912 0.517 1.499
C -1.993 1.464 2.549
N -0.878 2.128 2.706
O -0.013 1.624 1.739
C 1.439 0.404 -0.290
C 2.164 -0.209 -1.301
H -0.195 -2.374 -2.423
H -1.485 -1.282 -0.621
H -2.672 -0.159 1.156
H -2.824 1.687 3.197
H 1.896 1.180 0.305
H 3.184 0.079 -1.503

Vibrational wavenumbers, cm⁻¹: 28, 67, 125, 188, 280, 292, 343, 410, 450, 504, 522, 633, 639, 685, 729, 749, 795, 838, 853, 911, 923, 938, 964, 968, 987, 1034, 1052, 1093, 1123, 1127, 1200, 1229, 1290, 1308, 1331, 1368, 1439, 1500, 1538, 1608, 1633, 1659, 3194, 3207, 3216, 3220, 3255, 3285
Zero-point energy: 81.1 kcal/mol
Entropy at 298.15 K (vibrations below 60 cm^-1 counted as 60): 406.3 J/(mol K)
Rotational constants (GHz): 3.609, 0.359, 0.326

## C/C(=C\C(C)C)CC(=O)O, C8H14O2

24
C8H14O2
C 0.894 0.846 -1.549
C 0.213 0.795 -0.213
C -0.509 -0.231 0.250
C -0.795 -1.544 -0.414
C -0.293 -2.691 0.462
C -2.293 -1.687 -0.675
C 0.367 2.030 0.628
C 1.778 2.271 1.104
O 2.722 1.542 0.954
O 1.870 3.448 1.762
H 1.972 0.931 -1.418
H 0.561 1.723 -2.107
H 0.691 -0.033 -2.154
H -0.953 -0.125 1.238
H -0.273 -1.592 -1.370
H -0.498 -3.653 -0.007
H -0.795 -2.676 1.431
H 0.779 -2.611 0.638
H -2.653 -0.904 -1.342
H -2.518 -2.655 -1.124
H -2.851 -1.615 0.261
H 0.059 2.924 0.079
H -0.262 1.983 1.517
H 2.788 3.521 2.050

Vibrational wavenumbers, cm⁻¹: 21, 37, 53, 96, 143, 179, 206, 232, 264, 283, 347, 401, 423, 440, 497, 523, 576, 656, 668, 825, 854, 884, 912, 930, 943, 975, 986, 1056, 1062, 1136, 1149, 1156, 1206, 1227, 1248, 1310, 1336, 1343, 1399, 1402, 1410, 1417, 1428, 1456, 1493, 1494, 1496, 1504, 1509, 1516, 1733, 1819, 3027, 3029, 3034, 3041, 3065, 3092, 3098, 3098, 3103, 3109, 3114, 3119, 3148, 3773
Zero-point energy: 130.8 kcal/mol
Entropy at 298.15 K (vibrations below 60 cm^-1 counted as 60): 452.9 J/(mol K)
Rotational constants (GHz): 2.696, 0.571, 0.558

## CC(=O)Nc1nccnc1C(=O)Nc1nc[nH]n1, C9H9N7O2

27
C9H9N7O2
C 0.484 -2.650 3.663
C 0.908 -1.275 3.239
O 1.555 -0.547 3.959
N 0.561 -0.786 1.977
C -0.157 -1.338 0.949
N -0.654 -2.570 1.066
C -1.346 -3.056 0.041
C -1.561 -2.336 -1.123
N -1.066 -1.107 -1.254
C -0.371 -0.595 -0.245
C 0.164 0.796 -0.442
O 0.815 1.379 0.408
N -0.161 1.314 -1.655
C 0.169 2.563 -2.147
N -0.266 2.905 -3.390
C 0.216 4.124 -3.528
N 0.895 4.475 -2.430
N 0.880 3.475 -1.511
H 0.862 -2.801 4.669
H 0.881 -3.401 2.986
H -0.598 -2.748 3.638
H 0.897 0.157 1.791
H -1.741 -4.057 0.155
H -2.126 -2.740 -1.950
H -0.709 0.723 -2.262
H 0.095 4.763 -4.384
H 1.373 5.331 -2.220

Vibrational wavenumbers, cm⁻¹: 25, 36, 50, 69, 71, 94, 133, 155, 217, 223, 253, 267, 352, 370, 379, 392, 454, 514, 530, 566, 567, 574, 646, 666, 690, 714, 734, 762, 806, 832, 842, 853, 870, 872, 914, 965, 984, 991, 1007, 1029, 1065, 1097, 1101, 1131, 1170, 1191, 1252, 1269, 1297, 1313, 1348, 1357, 1392, 1415, 1460, 1480, 1483, 1491, 1499, 1541, 1591, 1597, 1604, 1630, 1744, 1769, 3071, 3149, 3177, 3182, 3209, 3274, 3433, 3581, 3684
Zero-point energy: 125.1 kcal/mol
Entropy at 298.15 K (vibrations below 60 cm^-1 counted as 60): 526.9 J/(mol K)
Rotational constants (GHz): 0.838, 0.224, 0.177

## CC[C@@H]1N[C@@H]1C=O, C5H9NO

16
C5H9NO
C -0.736 1.539 -0.963
C -1.034 0.521 0.129
C -0.520 -0.845 -0.226
N -0.222 -1.842 0.789
C 0.899 -1.266 0.036
C 1.801 -0.318 0.722
O 1.573 0.161 1.811
H -1.171 2.508 -0.725
H -1.139 1.217 -1.923
H 0.339 1.674 -1.081
H -0.599 0.843 1.075
H -2.112 0.444 0.284
H -0.951 -1.272 -1.125
H -0.223 -1.384 1.699
H 1.376 -1.926 -0.675
H 2.720 -0.054 0.174

Vibrational wavenumbers, cm⁻¹: 74, 154, 189, 224, 275, 280, 445, 468, 743, 758, 816, 830, 897, 963, 982, 1043, 1069, 1083, 1133, 1155, 1207, 1254, 1291, 1323, 1356, 1399, 1420, 1424, 1454, 1499, 1508, 1514, 1755, 2958, 3036, 3048, 3093, 3112, 3124, 3137, 3171, 3457
Zero-point energy: 85.9 kcal/mol
Entropy at 298.15 K (vibrations below 60 cm^-1 counted as 60): 353.4 J/(mol K)
Rotational constants (GHz): 3.720, 2.269, 1.758